**Computed vibrations (isolated molecules, harmonic)**

N/C=C(/O)CS, C3H7NOS

Frequencies (harmonic, cm-1): 62, 129, 207, 235, 277, 328, 423, 460, 518, 559, 706, 724, 810, 837, 871, 1006, 1107, 1165, 1225, 1275, 1289, 1321, 1410, 1468, 1666, 1770, 2699, 3058, 3132, 3205, 3560, 3654, 3742
Zero-point energy: 268.6 kJ/mol
Entropy at 298.15 K (vibrations below 60 cm^-1 counted as 60): 359.9 J/(mol K)
Rotational constants (GHz): 4.748, 1.710, 1.359

N/C=C(\O)Cc1cccs1, C7H9NOS

Frequencies (harmonic, cm-1): 35, 61, 83, 189, 235, 244, 291, 310, 347, 493, 552, 573, 614, 667, 704, 707, 725, 765, 772, 842, 856, 872, 914, 942, 951, 1060, 1096, 1115, 1158, 1186, 1202, 1224, 1289, 1318, 1375, 1395, 1424, 1477, 1484, 1584, 1646, 1751, 3042, 3082, 3190, 3207, 3224, 3256, 3508, 3580, 3653
Zero-point energy: 396.4 kJ/mol
Entropy at 298.15 K (vibrations below 60 cm^-1 counted as 60): 414.5 J/(mol K)
Rotational constants (GHz): 2.334, 0.643, 0.620

N/C=C(/O)Cc1ccncc1, C8H10N2O

Frequencies (harmonic, cm-1): 16, 44, 91, 153, 209, 252, 267, 340, 386, 401, 441, 481, 510, 572, 655, 678, 755, 783, 803, 841, 868, 889, 891, 956, 982, 1004, 1008, 1092, 1102, 1125, 1158, 1221, 1234, 1236, 1245, 1269, 1308, 1334, 1371, 1441, 1447, 1477, 1530, 1611, 1647, 1653, 1751, 3063, 3101, 3138, 3168, 3172, 3191, 3199, 3511, 3594, 3819
Zero-point energy: 451.5 kJ/mol
Entropy at 298.15 K (vibrations below 60 cm^-1 counted as 60): 420.9 J/(mol K)
Rotational constants (GHz): 2.047, 0.732, 0.594

NC/C(O)=C/C(=O)O, C4H7NO3

Frequencies (harmonic, cm-1): 56, 126, 145, 212, 290, 311, 369, 419, 535, 596, 658, 741, 762, 818, 874, 884, 902, 959, 989, 1119, 1161, 1182, 1213, 1345, 1374, 1389, 1437, 1481, 1486, 1671, 1685, 1731, 3059, 3119, 3245, 3384, 3505, 3591, 3774
Zero-point energy: 314.6 kJ/mol
Entropy at 298.15 K (vibrations below 60 cm^-1 counted as 60): 371.4 J/(mol K)
Rotational constants (GHz): 5.179, 1.097, 0.952

NC/C(O)=C\CCO, C5H11NO2

Frequencies (harmonic, cm-1): 42, 89, 103, 169, 251, 273, 317, 344, 415, 456, 496, 530, 620, 693, 799, 846, 871, 887, 923, 984, 1013, 1080, 1086, 1130, 1176, 1197, 1230, 1280, 1293, 1340, 1360, 1385, 1400, 1430, 1452, 1492, 1500, 1519, 1662, 1753, 3010, 3042, 3048, 3094, 3107, 3112, 3162, 3518, 3610, 3643, 3786
Zero-point energy: 436.7 kJ/mol
Entropy at 298.15 K (vibrations below 60 cm^-1 counted as 60): 393.4 J/(mol K)
Rotational constants (GHz): 3.137, 1.199, 1.031

NC/C(O)=C/c1ccc(Cl)cc1, C9H10ClNO

Frequencies (harmonic, cm-1): 39, 59, 94, 115, 186, 247, 268, 298, 332, 353, 376, 416, 459, 501, 572, 638, 674, 705, 718, 727, 815, 844, 847, 857, 863, 907, 964, 986, 988, 1033, 1070, 1121, 1128, 1158, 1196, 1203, 1233, 1306, 1314, 1337, 1387, 1406, 1418, 1444, 1500, 1531, 1609, 1642, 1660, 1748, 3037, 3083, 3170, 3176, 3205, 3210, 3242, 3521, 3615, 3616
Zero-point energy: 461.6 kJ/mol
Entropy at 298.15 K (vibrations below 60 cm^-1 counted as 60): 441.7 J/(mol K)
Rotational constants (GHz): 3.233, 0.295, 0.273